Tautomers (calculated, isolated molecules, 298.15 K, machine-learned potential, ±0.02 eV)

tautomer A,tautomer B,ΔH (A to B) (eV),ΔG (A to B) (eV)
CC(=O)NCNC(=O)CF,CC(=O)NCN=C(O)CF,0.788,0.758
CC(=O)NCNC(=O)CF,CC(O)=NCNC(O)=CF,1.780,1.833
CC(=O)NCNC(=O)CF,CC(=O)NCNC(O)=CF,1.184,1.196
CC(=O)NCNC(=O)CF,CC(O)=NCNC(=O)CF,0.481,0.549